Vibrations (calculated, gas phase, harmonic)

**CC/C=C\C=C\Br, C6H9Br**

Harmonic vibrations (cm^-1): 30, 107, 128, 143, 228, 282, 307, 341, 501, 587, 740, 765, 811, 823, 884, 952, 1005, 1034, 1066, 1097, 1165, 1225, 1274, 1299, 1315, 1346, 1412, 1441, 1497, 1506, 1515, 1620, 1694, 3039, 3041, 3092, 3119, 3123, 3143, 3164, 3193, 3213
Zero-point energy: 83.3 kcal/mol
Entropy at 298.15 K (vibrations below 60 cm^-1 counted as 60): 391.1 J/(mol K)
Rotational constants (GHz): 5.331, 0.495, 0.464

**CS(=O)(=O)[C@@H]1c2[nH]ccc2C[C@@H](/C=N\O)[C@@H]1NCc1ccnnc1, C15H19N5O3S**

Harmonic vibrations (cm^-1): 22, 36, 41, 54, 58, 80, 84, 112, 124, 151, 163, 191, 195, 219, 240, 252, 257, 279, 305, 324, 344, 358, 359, 377, 385, 430, 472, 495, 503, 522, 548, 566, 590, 622, 639, 648, 670, 677, 717, 727, 740, 750, 768, 786, 798, 836, 854, 860, 874, 884, 909, 917, 928, 941, 944, 957, 967, 982, 994, 1002, 1015, 1071, 1081, 1085, 1106, 1113, 1117, 1132, 1156, 1166, 1184, 1194, 1208, 1239, 1249, 1252, 1262, 1288, 1292, 1313, 1315, 1325, 1336, 1351, 1357, 1364, 1372, 1388, 1394, 1407, 1409, 1453, 1455, 1457, 1479, 1483, 1491, 1500, 1524, 1549, 1598, 1627, 1632, 1703, 2998, 3010, 3042, 3048, 3063, 3064, 3087, 3102, 3165, 3168, 3172, 3179, 3179, 3194, 3246, 3274, 3528, 3640, 3839
Zero-point energy: 215.9 kcal/mol
Entropy at 298.15 K (vibrations below 60 cm^-1 counted as 60): 639.4 J/(mol K)
Rotational constants (GHz): 0.347, 0.193, 0.155